# Calculated conformers (isolated molecules, atoms numbered as in the SMILES, hydrogens last, ±0.1 kcal/mol)

## CCOc1ccc(C[C@@](F)(/C=N\O)c2nnsn2)cc1

conformer: shape | ΔE (kcal/mol)
- 1: C1-C2-O3-C4 -178°; C2-O3-C4-C5 -1°; C6-C7-C8-C9 83°; C7-C8-C9-F10 -65°; C8-C9-C11-N12 71° | 0.00
- 2: C1-C2-O3-C4 -180°; C2-O3-C4-C5 179°; C6-C7-C8-C9 80°; C7-C8-C9-F10 -66°; C8-C9-C11-N12 71° | 0.01
- 3: C1-C2-O3-C4 79°; C2-O3-C4-C5 3°; C6-C7-C8-C9 81°; C7-C8-C9-F10 -66°; C8-C9-C11-N12 71° | 1.20
- 4: C1-C2-O3-C4 -180°; C2-O3-C4-C5 0°; C6-C7-C8-C9 108°; C7-C8-C9-F10 55°; C8-C9-C11-N12 73° | 1.62

## C=C/C=C(/OC(F)(F)F)C(C)=O

- 1: C1-C2-C3-C4 180°; C3-C4-O5-C6 82°; C4-O5-C6-F7 172°; C3-C4-C10-C11 170° | 0.00
- 2: C1-C2-C3-C4 -180°; C3-C4-O5-C6 -8°; C4-O5-C6-F7 -176°; C3-C4-C10-C11 180° | 1.00
- 3: C1-C2-C3-C4 179°; C3-C4-O5-C6 89°; C4-O5-C6-F7 -73°; C3-C4-C10-C11 -4° | 3.78

## C[C@@H](NO)[C@@]1(C)NCC[C@@H](/N=N/c2ccoc2)[C@@H]1N

- 1: C1-C2-N3-O4 -73°; C2-N3-O4-H25 127°; C1-C2-C5-C6 -74°; C9-C10-N11-N12 -120°; N11-N12-C13-C14 0°; C2 on C5 equatorial; C6 on C5 axial; N11 on C10 equatorial; N19 on C18 equatorial; hydrogen bond N3-H···N19 2.05 Å | 0.00
- 2: C1-C2-N3-O4 -74°; C2-N3-O4-H25 123°; C1-C2-C5-C6 51°; C9-C10-N11-N12 -125°; N11-N12-C13-C14 177°; C2 on C5 equatorial; C6 on C5 axial; N11 on C10 equatorial; N19 on C18 equatorial; hydrogen bond N3-H···N7 2.28 Å | 3.05
- 3: C1-C2-N3-O4 58°; C2-N3-O4-H25 94°; C1-C2-C5-C6 -44°; C9-C10-N11-N12 61°; N11-N12-C13-C14 2°; C2 on C5 equatorial; C6 on C5 axial; N11 on C10 equatorial; N19 on C18 equatorial; hydrogen bond O4-H···N19 2.04 Å | 3.15
- 4: C1-C2-N3-O4 59°; C2-N3-O4-H25 96°; C1-C2-C5-C6 -39°; C9-C10-N11-N12 -112°; N11-N12-C13-C14 -177°; hydrogen bond O4-H···N19 1.95 Å | 4.39
- 5: C1-C2-N3-O4 175°; C2-N3-O4-H25 126°; C1-C2-C5-C6 155°; C9-C10-N11-N12 66°; N11-N12-C13-C14 0°; C2 on C5 equatorial; C6 on C5 axial; N11 on C10 equatorial; N19 on C18 equatorial; hydrogen bond N7-H···O4 2.23 Å | 5.25

## C[C@@H](NO)[C@@]1(C)NCC[C@@H](/N=N/c2ccoc2)[C@H]1N

- 1: C1-C2-N3-O4 -55°; C2-N3-O4-H25 -129°; C1-C2-C5-C6 -51°; C9-C10-N11-N12 -113°; N11-N12-C13-C14 -2°; C2 on C5 equatorial; C6 on C5 axial; N11 on C10 equatorial; N19 on C18 axial | 0.00
- 2: C1-C2-N3-O4 73°; C2-N3-O4-H25 -124°; C1-C2-C5-C6 -44°; C9-C10-N11-N12 -101°; N11-N12-C13-C14 -1°; C2 on C5 equatorial; C6 on C5 axial; N11 on C10 equatorial; N19 on C18 axial; hydrogen bond N3-H···N19 2.21 Å | 1.05
- 3: C1-C2-N3-O4 -149°; C2-N3-O4-H25 -98°; C1-C2-C5-C6 75°; C9-C10-N11-N12 -113°; N11-N12-C13-C14 0°; C2 on C5 equatorial; C6 on C5 axial; N11 on C10 equatorial; N19 on C18 axial | 2.08
- 4: C1-C2-N3-O4 -128°; C2-N3-O4-H25 -60°; C1-C2-C5-C6 -49°; C9-C10-N11-N12 -2°; N11-N12-C13-C14 -179°; C2 on C5 equatorial; C6 on C5 axial; N11 on C10 equatorial; N19 on C18 axial; hydrogen bond O4-H···N19 1.88 Å | 4.01
- 5: C1-C2-N3-O4 39°; C2-N3-O4-H25 -120°; C1-C2-C5-C6 65°; C9-C10-N11-N12 -157°; N11-N12-C13-C14 3°; C2 on C5 equatorial; C6 on C5 axial; N11 on C10 equatorial; N19 on C18 axial; hydrogen bond N3-H···N7 2.26 Å; hydrogen bond N19-H···O4 2.01 Å | 6.02